**Bond dissociation enthalpies, calculated (isolated molecules, 298.15 K, machine-learned potential, ±2 kJ/mol)**

O=CCC(=O)Nc1cccc(S)c1

| bond | radicals formed | bond dissociation enthalpy (kJ/mol) |
| --- | --- | --- |
| C-C | [CH]=O + [CH2]C(=O)Nc1cccc(S)c1 | 335 |
| S-H | O=CCC(=O)Nc1cccc([S])c1 + [H] | 338 |
| C-C | [CH2]C=O + O=[C]Nc1cccc(S)c1 | 340 |
| C-N | O=[C]CC=O + [NH]c1cccc(S)c1 | 363 |
| C-S | O=CCC(=O)Nc1c[c]ccc1 + [SH] | 368 |
| C-H | O=C[CH]C(=O)Nc1cccc(S)c1 + [H] | 374 |
| C-H | O=[C]CC(=O)Nc1cccc(S)c1 + [H] | 379 |
| N-H | O=CCC(=O)[N]c1cccc(S)c1 + [H] | 415 |
| C-H | O=CCC(=O)Nc1c[c]cc(S)c1 + [H] | 472 |
| C-N | [NH]C(=O)CC=O + Sc1c[c]ccc1 | 472 |
| C-H | O=CCC(=O)Nc1[c]c(S)ccc1 + [H] | 473 |
| C-H | O=CCC(=O)Nc1cc[c]c(S)c1 + [H] | 476 |
| C-H | O=CCC(=O)Nc1[c]ccc(S)c1 + [H] | 478 |

FC(F)C1NCCCO1

| bond | radicals formed | bond dissociation enthalpy (kJ/mol) |
| --- | --- | --- |
| C-C | F[CH]F + [CH]1NCCCO1 | 371 |
| C-H | FC(F)[C]1NCCCO1 + [H] | 384 |
| C-H | FC(F)C1N[CH]CCO1 + [H] | 388 |
| C-H | FC(F)C1NCC[CH]O1 + [H] | 399 |
| N-H | FC(F)C1[N]CCCO1 + [H] | 410 |
| C-H | FC(F)C1NC[CH]CO1 + [H] | 420 |
| C-H | F[C](F)C1NCCCO1 + [H] | 428 |
| C-F | [F] + F[CH]C1NCCCO1 | 503 |

CN(C)c1cccc(O)n1

| bond | radicals formed | bond dissociation enthalpy (kJ/mol) |
| --- | --- | --- |
| C-N | [CH3] + C[N]c1cccc(O)n1 | 304 |
| C-H | [CH2]N(C)c1cccc(O)n1 + [H] | 380 |
| O-H | CN(C)c1cccc([O])n1 + [H] | 386 |
| C-N | C[N]C + Oc1ccc[c]n1 | 406 |
| C-H | CN(C)c1c[c]cc(O)n1 + [H] | 469 |
| C-H | CN(C)c1[c]ccc(O)n1 + [H] | 473 |
| C-O | CN(C)c1ccc[c]n1 + [OH] | 478 |
| C-H | CN(C)c1cc[c]c(O)n1 + [H] | 486 |

CCc1nc(C(C)=O)cs1

| bond | radicals formed | bond dissociation enthalpy (kJ/mol) |
| --- | --- | --- |
| C-C | [CH3] + [CH2]c1nc(C(C)=O)cs1 | 324 |
| C-H | C[CH]c1nc(C(C)=O)cs1 + [H] | 360 |
| C-C | CCc1nc([C]=O)cs1 + [CH3] | 368 |
| C-H | [CH2]C(=O)c1csc(CC)n1 + [H] | 400 |
| C-C | CCc1n[c]cs1 + C[C]=O | 422 |
| C-H | [CH2]Cc1nc(C(C)=O)cs1 + [H] | 426 |
| C-C | [CH2]C + CC(=O)c1cs[c]n1 | 435 |
| C-H | CCc1nc(C(C)=O)[c]s1 + [H] | 502 |